Computed conformers (gas phase, atoms numbered as in the SMILES, hydrogens last, from a machine-learned potential, ±0.004 eV):

CC(=O)N[C@H]1C[C@@H]2NOC[C@H]2CO1

conformer: shape | ΔE (eV)
- 1: C1-C2-N4-C5 168°; C2-N4-C5-C6 76°; N4 on C5 axial; N8 on C7 equatorial; C10 on C11 equatorial | 0.000
- 2: C1-C2-N4-C5 -12°; C2-N4-C5-C6 167°; N4 on C5 axial; N8 on C7 equatorial; C10 on C11 equatorial | 0.046
- 3: C1-C2-N4-C5 168°; C2-N4-C5-C6 75°; N4 on C5 axial; N8 on C7 equatorial; C10 on C11 equatorial | 0.057
- 4: C1-C2-N4-C5 176°; C2-N4-C5-C6 73° | 0.138

CC(=O)N[C@H]1C[C@@H]2NOC[C@@H]2CO1

- 1: C1-C2-N4-C5 -170°; C2-N4-C5-C6 -66° | 0.000
- 2: C1-C2-N4-C5 176°; C2-N4-C5-C6 87°; N4 on C5 equatorial; N8 on C7 axial; C10 on C11 equatorial | 0.020
- 3: C1-C2-N4-C5 -16°; C2-N4-C5-C6 168°; N4 on C5 equatorial; N8 on C7 axial; C10 on C11 equatorial | 0.022
- 4: C1-C2-N4-C5 -14°; C2-N4-C5-C6 168° | 0.030
- 5: C1-C2-N4-C5 -18°; C2-N4-C5-C6 166° | 0.041

O=Cc1cnnc(C(F)(F)Br)c1/N=C(/CF)c1nn[nH]n1

- 1: O1-C2-C3-C4 169°; N6-C7-C8-F9 -14°; C7-C12-N13-C14 -106°; N13-C14-C15-F16 -124°; N13-C14-C17-N18 13° | 0.000
- 2: O1-C2-C3-C4 168°; N6-C7-C8-F9 -14°; C7-C12-N13-C14 -105°; N13-C14-C15-F16 -121°; N13-C14-C17-N18 -163° | 0.025
- 3: O1-C2-C3-C4 6°; N6-C7-C8-F9 -10°; C7-C12-N13-C14 -90°; N13-C14-C15-F16 114°; N13-C14-C17-N18 164° | 0.031
- 4: O1-C2-C3-C4 8°; N6-C7-C8-F9 -10°; C7-C12-N13-C14 -89°; N13-C14-C15-F16 5°; N13-C14-C17-N18 -4° | 0.053
- 5: O1-C2-C3-C4 6°; N6-C7-C8-F9 135°; C7-C12-N13-C14 -101°; N13-C14-C15-F16 -118°; N13-C14-C17-N18 6° | 0.099

O=Cc1cnnc(C(F)(F)Br)c1/N=C(\CF)c1nn[nH]n1

- 1: O1-C2-C3-C4 -168°; N6-C7-C8-F9 14°; C7-C12-N13-C14 107°; N13-C14-C15-F16 -3°; N13-C14-C17-N18 179° | 0.000
- 2: O1-C2-C3-C4 -168°; N6-C7-C8-F9 -131°; C7-C12-N13-C14 109°; N13-C14-C15-F16 -2°; N13-C14-C17-N18 179° | 0.013
- 3: O1-C2-C3-C4 166°; N6-C7-C8-F9 -133°; C7-C12-N13-C14 -107°; N13-C14-C15-F16 4°; N13-C14-C17-N18 1° | 0.034
- 4: O1-C2-C3-C4 6°; N6-C7-C8-F9 16°; C7-C12-N13-C14 -99°; N13-C14-C15-F16 -4°; N13-C14-C17-N18 179° | 0.093
- 5: O1-C2-C3-C4 -8°; N6-C7-C8-F9 10°; C7-C12-N13-C14 88°; N13-C14-C15-F16 7°; N13-C14-C17-N18 -2° | 0.096

O=C(CCO)Nc1cccc(CO)c1

- 1: O1-C2-C3-C4 -10°; C2-C3-C4-O5 65°; C3-C4-O5-H19 -64°; O1-C2-N6-C7 -3°; C2-N6-C7-C8 5°; hydrogen bond O5-H···O1 2.09 Å | 0.000
- 2: O1-C2-C3-C4 -16°; C2-C3-C4-O5 65°; C3-C4-O5-H19 -62°; O1-C2-N6-C7 -1°; C2-N6-C7-C8 175°; hydrogen bond O5-H···O1 2.07 Å | 0.009
- 3: O1-C2-C3-C4 -138°; C2-C3-C4-O5 -72°; C3-C4-O5-H19 178°; O1-C2-N6-C7 1°; C2-N6-C7-C8 -2°; hydrogen bond N6-H···O5 1.97 Å | 0.035
- 4: O1-C2-C3-C4 -17°; C2-C3-C4-O5 65°; C3-C4-O5-H19 -61°; O1-C2-N6-C7 -3°; C2-N6-C7-C8 -180°; hydrogen bond O5-H···O1 2.05 Å | 0.036
- 5: O1-C2-C3-C4 -9°; C2-C3-C4-O5 65°; C3-C4-O5-H19 -64°; O1-C2-N6-C7 -2°; C2-N6-C7-C8 4°; hydrogen bond O5-H···O1 2.10 Å | 0.067

C1CCCNCC1

- 1: differs in other angles | 0.000
- 2: differs in other angles | 0.065